# Bonds broken and formed, calculated (isolated molecules, 298.15 K, bond dissociation enthalpies in kcal/mol, from a machine-learned potential, ±0.5 kcal/mol)

CNC(=O)OCN(C)C + [H][H] (hydrogen) -> CNC(=O)O + CN(C)C (trimethylamine); broken O-C in CNC(=O)OCN(C)C 85.6, H-H in [H][H] (hydrogen) 104.1; formed O-H in CNC(=O)O 110.1, C-H in CN(C)C (trimethylamine) 92.4; ΔH 189.7 - 202.5 = -12.8 kcal/mol

CNC(=O)OCS + O (water) -> O=C(NCO)OCS + [H][H] (hydrogen); broken C-H in CNC(=O)OCS 94.3, O-H in O (water) 118.6; formed C-O in O=C(NCO)OCS 93.3, H-H in [H][H] (hydrogen) 104.1; ΔH 212.9 - 197.4 = 15.5 kcal/mol

CNC(=O)OCSC + Cl (hydrogen chloride) -> CNCl + CSCOC=O; broken N-C in CNC(=O)OCSC 100.8, Cl-H in Cl (hydrogen chloride) 103.0; formed N-Cl in CNCl 59.5, C-H in CSCOC=O 98.2; ΔH 203.8 - 157.7 = 46.1 kcal/mol